# Bond lengths and angles (computed, gas phase, atoms numbered as in the SMILES, hydrogens last)

## CN(C)CC(=O)c1nncs1

{"bond": "C1-N2", "length_angstrom": 1.452}
{"bond": "N2-C3", "length_angstrom": 1.452}
{"bond": "N2-C4", "length_angstrom": 1.436}
{"bond": "C4-C5", "length_angstrom": 1.521}
{"bond": "C5=O6", "length_angstrom": 1.212}
{"bond": "C5-C7", "length_angstrom": 1.491}
{"bond": "C7:N8", "length_angstrom": 1.304}
{"bond": "N8:N9", "length_angstrom": 1.364}
{"bond": "N9:C10", "length_angstrom": 1.305}
{"bond": "C10:S11", "length_angstrom": 1.710}
{"bond": "S11:C7", "length_angstrom": 1.721}

{"angle": "C1-N2-C3", "value_degrees": 112.6}
{"angle": "C1-N2-C4", "value_degrees": 114.1}
{"angle": "C3-N2-C4", "value_degrees": 114.1}
{"angle": "N2-C4-C5", "value_degrees": 116.9}
{"angle": "C4-C5-O6", "value_degrees": 124.6}
{"angle": "C4-C5-C7", "value_degrees": 116.2}
{"angle": "O6-C5-C7", "value_degrees": 119.2}
{"angle": "C5-C7-N8", "value_degrees": 124.0}
{"angle": "C5-C7-S11", "value_degrees": 121.5}
{"angle": "N8-C7-S11", "value_degrees": 114.5}
{"angle": "C7-N8-N9", "value_degrees": 112.5}
{"angle": "N8-N9-C10", "value_degrees": 111.5}
{"angle": "N9-C10-S11", "value_degrees": 115.5}
{"angle": "C10-S11-C7", "value_degrees": 86.0}

## C=C[C@@H](C#N)C[C@H](C=C)S(C)(=O)=O

{"bond": "C1=C2", "length_angstrom": 1.330}
{"bond": "C2-C3", "length_angstrom": 1.505}
{"bond": "C3-C4", "length_angstrom": 1.470}
{"bond": "C4#N5", "length_angstrom": 1.157}
{"bond": "C3-C6", "length_angstrom": 1.538}
{"bond": "C6-C7", "length_angstrom": 1.531}
{"bond": "C7-C8", "length_angstrom": 1.495}
{"bond": "C8=C9", "length_angstrom": 1.333}
{"bond": "C7-S10", "length_angstrom": 1.797}
{"bond": "S10-C11", "length_angstrom": 1.764}
{"bond": "S10=O12", "length_angstrom": 1.436}
{"bond": "S10=O13", "length_angstrom": 1.434}

{"angle": "C1-C2-C3", "value_degrees": 123.1}
{"angle": "C2-C3-C4", "value_degrees": 110.7}
{"angle": "C2-C3-C6", "value_degrees": 110.9}
{"angle": "C4-C3-C6", "value_degrees": 109.8}
{"angle": "C3-C4-N5", "value_degrees": 177.7}
{"angle": "C3-C6-C7", "value_degrees": 112.2}
{"angle": "C6-C7-C8", "value_degrees": 112.9}
{"angle": "C6-C7-S10", "value_degrees": 106.8}
{"angle": "C8-C7-S10", "value_degrees": 110.6}
{"angle": "C7-C8-C9", "value_degrees": 123.2}
{"angle": "C7-S10-C11", "value_degrees": 103.8}
{"angle": "C7-S10-O12", "value_degrees": 107.8}
{"angle": "C7-S10-O13", "value_degrees": 107.7}
{"angle": "C11-S10-O12", "value_degrees": 108.4}

## NCn1nnc2c(/C=N/O)cc(CCC3(NO)CCC3)cc21

{"bond": "N1-C2", "length_angstrom": 1.436}
{"bond": "C2-N3", "length_angstrom": 1.459}
{"bond": "N3:N4", "length_angstrom": 1.354}
{"bond": "N4:N5", "length_angstrom": 1.294}
{"bond": "N5:C6", "length_angstrom": 1.376}
{"bond": "C6:C7", "length_angstrom": 1.405}
{"bond": "C7-C8", "length_angstrom": 1.461}
{"bond": "C8=N9", "length_angstrom": 1.278}
{"bond": "N9-O10", "length_angstrom": 1.395}
{"bond": "C7:C11", "length_angstrom": 1.389}
{"bond": "C11:C12", "length_angstrom": 1.413}
{"bond": "C12-C13", "length_angstrom": 1.509}
{"bond": "C13-C14", "length_angstrom": 1.533}
{"bond": "C14-C15", "length_angstrom": 1.523}
{"bond": "C15-N16", "length_angstrom": 1.466}
{"bond": "N16-O17", "length_angstrom": 1.446}
{"bond": "C15-C18", "length_angstrom": 1.546}
{"bond": "C18-C19", "length_angstrom": 1.545}
{"bond": "C19-C20", "length_angstrom": 1.544}
{"bond": "C12:C21", "length_angstrom": 1.388}
{"bond": "C21:C22", "length_angstrom": 1.394}
{"bond": "C22:N3", "length_angstrom": 1.358}
{"bond": "C22:C6", "length_angstrom": 1.396}
{"bond": "C20-C15", "length_angstrom": 1.548}

{"angle": "N1-C2-N3", "value_degrees": 114.7}
{"angle": "C2-N3-N4", "value_degrees": 120.8}
{"angle": "C2-N3-C22", "value_degrees": 127.4}
{"angle": "N4-N3-C22", "value_degrees": 109.9}
{"angle": "N3-N4-N5", "value_degrees": 109.5}
{"angle": "N4-N5-C6", "value_degrees": 107.9}
{"angle": "N5-C6-C7", "value_degrees": 130.7}
{"angle": "N5-C6-C22", "value_degrees": 108.6}
{"angle": "C7-C6-C22", "value_degrees": 120.7}
{"angle": "C6-C7-C8", "value_degrees": 119.7}
{"angle": "C6-C7-C11", "value_degrees": 116.3}
{"angle": "C8-C7-C11", "value_degrees": 124.0}
{"angle": "C7-C8-N9", "value_degrees": 120.1}
{"angle": "C8-N9-O10", "value_degrees": 110.4}

## NCn1nnc2c(/C=N\O)cc(CCC3(NO)CCC3)cc21

{"bond": "N1-C2", "length_angstrom": 1.436}
{"bond": "C2-N3", "length_angstrom": 1.457}
{"bond": "N3:N4", "length_angstrom": 1.352}
{"bond": "N4:N5", "length_angstrom": 1.294}
{"bond": "N5:C6", "length_angstrom": 1.374}
{"bond": "C6:C7", "length_angstrom": 1.414}
{"bond": "C7-C8", "length_angstrom": 1.463}
{"bond": "C8=N9", "length_angstrom": 1.282}
{"bond": "N9-O10", "length_angstrom": 1.398}
{"bond": "C7:C11", "length_angstrom": 1.387}
{"bond": "C11:C12", "length_angstrom": 1.419}
{"bond": "C12-C13", "length_angstrom": 1.504}
{"bond": "C13-C14", "length_angstrom": 1.528}
{"bond": "C14-C15", "length_angstrom": 1.520}
{"bond": "C15-N16", "length_angstrom": 1.453}
{"bond": "N16-O17", "length_angstrom": 1.443}
{"bond": "C15-C18", "length_angstrom": 1.551}
{"bond": "C18-C19", "length_angstrom": 1.545}
{"bond": "C19-C20", "length_angstrom": 1.546}
{"bond": "C12:C21", "length_angstrom": 1.382}
{"bond": "C21:C22", "length_angstrom": 1.401}
{"bond": "C22:N3", "length_angstrom": 1.359}
{"bond": "C22:C6", "length_angstrom": 1.393}
{"bond": "C20-C15", "length_angstrom": 1.546}

{"angle": "N1-C2-N3", "value_degrees": 115.6}
{"angle": "C2-N3-N4", "value_degrees": 119.8}
{"angle": "C2-N3-C22", "value_degrees": 129.6}
{"angle": "N4-N3-C22", "value_degrees": 110.0}
{"angle": "N3-N4-N5", "value_degrees": 109.3}
{"angle": "N4-N5-C6", "value_degrees": 108.1}
{"angle": "N5-C6-C7", "value_degrees": 130.0}
{"angle": "N5-C6-C22", "value_degrees": 108.6}
{"angle": "C7-C6-C22", "value_degrees": 121.4}
{"angle": "C6-C7-C8", "value_degrees": 116.6}
{"angle": "C6-C7-C11", "value_degrees": 115.8}
{"angle": "C8-C7-C11", "value_degrees": 127.7}
{"angle": "C7-C8-N9", "value_degrees": 131.9}
{"angle": "C8-N9-O10", "value_degrees": 113.3}